Bond strengths (computed, gas phase, 298.15 K, ±0.4 kcal/mol):

**FC1CCCC1Br**

bond: radicals formed | bond dissociation enthalpy (kcal/mol)
C-F: [F] + BrC1[CH]CCC1 | 108.9
C-Br: FC1[CH]CCC1 + [Br] | 69.2
C-H: F[C]1CCCC1Br + [H] | 95.6
C-H: FC1[CH]CCC1Br + [H] | 98.0
C-H: FC1C[CH]CC1Br + [H] | 97.6
C-H: FC1CC[CH]C1Br + [H] | 94.5
C-H: FC1CCC[C]1Br + [H] | 96.8

**COCC(N)CS**

C-O: [CH3] + NC(C[O])CS | 83.3
C-O: C[O] + [CH2]C(N)CS | 86.6
C-C: [CH2]OC + N[CH]CS | 79.2
C-N: COC[CH]CS + [NH2] | 86.7
C-C: COC[CH]N + [CH2]S | 77.4
C-S: [CH2]C(N)COC + [SH] | 75.5
C-H: [CH2]OCC(N)CS + [H] | 96.3
C-H: CO[CH]C(N)CS + [H] | 95.9
C-H: COC[C](N)CS + [H] | 89.7
N-H: COCC([NH])CS + [H] | 100.8
C-H: COCC(N)[CH]S + [H] | 94.7
S-H: COCC(N)C[S] + [H] | 86.9